Computed isomers (gas phase, 298.15 K):

C6H11ClN2O2 (±2 kJ/mol)

isomer,enthalpy above the lowest of these (kJ/mol)
CC(=O)ON1CCN(Cl)CC1,214.8
COC(=O)N1CCN(Cl)CC1,63.2
CO/C(CNC(C)=O)=N/CCl,0.0

C14H24BrF2N3O (±1.3 kJ/mol)

isomer,enthalpy above the lowest of these (kJ/mol)
CN([C@H]1[C@H](C(F)F)[C@@H](Br)CCC[C@@H]1O)[C@@]12CCCN[C@@H]1N2,2.6
CN([C@H]1[C@@H](C(F)F)[C@H](Br)CCC[C@H]1O)[C@]12CCCN[C@H]1N2,0.0

C8H13NO2 (±0.9 kJ/mol)

isomer,enthalpy above the lowest of these (kJ/mol)
CO[C@H]1CCC=C[C@H]1C(N)=O,5.5
CO[C@H]1CCC=C[C@@H]1C(N)=O,0.0

C6H11NO3 (±0.8 kJ/mol)

isomer,enthalpy above the lowest of these (kJ/mol)
NC(=O)/C=C/[C@H](O)CCO,11.9
NC(=O)/C=C\[C@H](O)CCO,0.0

C14H22N8O2 (±1.4 kJ/mol)

isomer,enthalpy above the lowest of these (kJ/mol)
CN[C@]1(NC(=O)n2cnnn2)CC[C@H](C#CC(C)=O)CC[C@H]1NN,22.6
CN[C@]1(NC(=O)n2cnnn2)CC[C@H](C#CC(C)=O)CC[C@@H]1NN,18.7
CN[C@]1(NC(=O)n2cnnn2)CC[C@@H](C#CC(C)=O)CC[C@H]1NN,12.8
CN[C@]1(NC(=O)n2cnnn2)CC[C@@H](C#CC(C)=O)CC[C@@H]1NN,0.0

C5H7F2NO2 (±1.9 kJ/mol)

isomer,enthalpy above the lowest of these (kJ/mol)
O=N[C@H](CC(F)F)[C@@H]1CO1,408.7
COC(=O)/C=N/CC(F)F,127.6
NC(=O)[C@H](O)/C=C/C(F)F,73.3
N=C(CC(=O)O)CC(F)F,35.1
NC(=O)/C=C(\O)CC(F)F,0.0

C9H16O2Si (±2 kJ/mol)

isomer,enthalpy above the lowest of these (kJ/mol)
CC#CCC(=O)OC[Si](C)(C)C,63.3
C[Si](C)(C)[C@H](O)Cc1ccco1,0.0

C12H15NO (±3 kJ/mol)

isomer,enthalpy above the lowest of these (kJ/mol)
c1cc2c(cn1)O[C@H]1CC[C@H]1CCC2,154.3
Cc1c(C(C)C)cc2oncc2c1C,139.7
C(=N\[C@H]1CCCCO1)/c1ccccc1,98.0
CC(=O)[C@H]1CNCCc2ccccc21,61.0
O=C(c1cccnc1)C1CCCCC1,45.0
O=C(NC1CCCC1)c1ccccc1,0.0